Conformers of NN[C@H]1OC[C@@H]([N+](=O)[O-])O1, computed (gas phase, atoms numbered as in the SMILES, hydrogens last, ±0.4 kJ/mol)

conformer: shape | energy above the lowest (kJ/mol)
- 1: H11-N1-N2-C3 84°; N1-N2-C3-O4 -66°; C5-C6-N7-O8 -71°; hydrogen bond N1-H···O9 2.21 Å | 0.00
- 2: H11-N1-N2-C3 -79°; N1-N2-C3-O4 -46°; C5-C6-N7-O8 -72° | 4.00
- 3: H11-N1-N2-C3 155°; N1-N2-C3-O4 70°; C5-C6-N7-O8 94° | 6.20
- 4: H11-N1-N2-C3 -84°; N1-N2-C3-O4 -179°; C5-C6-N7-O8 -82° | 6.73
- 5: H11-N1-N2-C3 81°; N1-N2-C3-O4 178°; C5-C6-N7-O8 -52° | 7.56